Bond lengths and angles (computed, isolated molecules, atoms numbered as in the SMILES, hydrogens last)

**CC(C)(C)c1ccc2nncnc2c1/C=C/c1ccccc1**

| bond | length (Å) |
| --- | --- |
| C1-C2 | 1.534 |
| C2-C3 | 1.535 |
| C2-C4 | 1.536 |
| C2-C5 | 1.539 |
| C5:C6 | 1.425 |
| C6:C7 | 1.365 |
| C7:C8 | 1.407 |
| C8:N9 | 1.361 |
| N9:N10 | 1.298 |
| N10:C11 | 1.362 |
| C11:N12 | 1.309 |
| N12:C13 | 1.356 |
| C13:C14 | 1.436 |
| C14-C15 | 1.472 |
| C15=C16 | 1.341 |
| C16-C17 | 1.465 |
| C17:C18 | 1.401 |
| C18:C19 | 1.387 |
| C19:C20 | 1.393 |
| C20:C21 | 1.389 |
| C21:C22 | 1.390 |
| C14:C5 | 1.398 |
| C22:C17 | 1.398 |
| C13:C8 | 1.411 |

| angle | value (degrees) |
| --- | --- |
| C1-C2-C3 | 105.8 |
| C1-C2-C4 | 106.1 |
| C1-C2-C5 | 112.0 |
| C3-C2-C4 | 111.2 |
| C3-C2-C5 | 111.7 |
| C4-C2-C5 | 109.9 |
| C2-C5-C6 | 118.0 |
| C2-C5-C14 | 123.2 |
| C6-C5-C14 | 118.8 |
| C5-C6-C7 | 123.3 |
| C6-C7-C8 | 118.7 |
| C7-C8-N9 | 118.2 |
| C7-C8-C13 | 119.9 |
| N9-C8-C13 | 121.9 |

**CC(C)(C)c1ccc2nncnc2c1/C=C\c1ccccc1**

| bond | length (Å) |
| --- | --- |
| C1-C2 | 1.534 |
| C2-C3 | 1.531 |
| C2-C4 | 1.534 |
| C2-C5 | 1.537 |
| C5:C6 | 1.428 |
| C6:C7 | 1.366 |
| C7:C8 | 1.408 |
| C8:N9 | 1.362 |
| N9:N10 | 1.298 |
| N10:C11 | 1.364 |
| C11:N12 | 1.309 |
| N12:C13 | 1.356 |
| C13:C14 | 1.432 |
| C14-C15 | 1.484 |
| C15=C16 | 1.340 |
| C16-C17 | 1.467 |
| C17:C18 | 1.399 |
| C18:C19 | 1.389 |
| C19:C20 | 1.390 |
| C20:C21 | 1.391 |
| C21:C22 | 1.389 |
| C14:C5 | 1.392 |
| C22:C17 | 1.400 |
| C13:C8 | 1.408 |

| angle | value (degrees) |
| --- | --- |
| C1-C2-C3 | 106.6 |
| C1-C2-C4 | 110.0 |
| C1-C2-C5 | 111.1 |
| C3-C2-C4 | 107.0 |
| C3-C2-C5 | 112.2 |
| C4-C2-C5 | 109.8 |
| C2-C5-C6 | 118.6 |
| C2-C5-C14 | 122.9 |
| C6-C5-C14 | 118.5 |
| C5-C6-C7 | 123.2 |
| C6-C7-C8 | 118.9 |
| C7-C8-N9 | 118.6 |
| C7-C8-C13 | 119.6 |
| N9-C8-C13 | 121.8 |

**O=C(CCN[C@H]1NC[C@H]2CCC[C@H]2O1)c1ncnc2ncccc12**

| bond | length (Å) |
| --- | --- |
| O1=C2 | 1.215 |
| C2-C3 | 1.506 |
| C3-C4 | 1.532 |
| C4-N5 | 1.455 |
| N5-C6 | 1.416 |
| C6-N7 | 1.441 |
| N7-C8 | 1.458 |
| C8-C9 | 1.520 |
| C9-C10 | 1.537 |
| C10-C11 | 1.548 |
| C11-C12 | 1.539 |
| C12-C13 | 1.514 |
| C13-O14 | 1.429 |
| C2-C15 | 1.508 |
| C15:N16 | 1.315 |
| N16:C17 | 1.357 |
| C17:N18 | 1.308 |
| N18:C19 | 1.359 |
| C19:N20 | 1.358 |
| N20:C21 | 1.313 |
| C21:C22 | 1.414 |
| C22:C23 | 1.367 |
| C23:C24 | 1.417 |
| O14-C6 | 1.427 |
| C24:C15 | 1.423 |
| C13-C9 | 1.527 |
| C24:C19 | 1.415 |

| angle | value (degrees) |
| --- | --- |
| O1-C2-C3 | 121.8 |
| O1-C2-C15 | 120.6 |
| C3-C2-C15 | 117.6 |
| C2-C3-C4 | 110.7 |
| C3-C4-N5 | 116.3 |
| C4-N5-C6 | 117.1 |
| N5-C6-N7 | 108.7 |
| N5-C6-O14 | 111.9 |
| N7-C6-O14 | 108.1 |
| C6-N7-C8 | 111.5 |
| N7-C8-C9 | 109.2 |
| C8-C9-C10 | 115.3 |
| C8-C9-C13 | 111.5 |
| C10-C9-C13 | 103.5 |

**O=C(CCN[C@H]1NC[C@@H]2CCC[C@H]2O1)c1ncnc2ncccc12**

| bond | length (Å) |
| --- | --- |
| O1=C2 | 1.213 |
| C2-C3 | 1.507 |
| C3-C4 | 1.531 |
| C4-N5 | 1.458 |
| N5-C6 | 1.429 |
| C6-N7 | 1.436 |
| N7-C8 | 1.468 |
| C8-C9 | 1.517 |
| C9-C10 | 1.522 |
| C10-C11 | 1.555 |
| C11-C12 | 1.551 |
| C12-C13 | 1.514 |
| C13-O14 | 1.412 |
| C2-C15 | 1.509 |
| C15:N16 | 1.313 |
| N16:C17 | 1.359 |
| C17:N18 | 1.307 |
| N18:C19 | 1.360 |
| C19:N20 | 1.358 |
| N20:C21 | 1.314 |
| C21:C22 | 1.413 |
| C22:C23 | 1.368 |
| C23:C24 | 1.414 |
| O14-C6 | 1.431 |
| C24:C15 | 1.422 |
| C13-C9 | 1.520 |
| C24:C19 | 1.413 |

| angle | value (degrees) |
| --- | --- |
| O1-C2-C3 | 122.5 |
| O1-C2-C15 | 120.3 |
| C3-C2-C15 | 117.1 |
| C2-C3-C4 | 108.1 |
| C3-C4-N5 | 109.6 |
| C4-N5-C6 | 116.3 |
| N5-C6-N7 | 107.6 |
| N5-C6-O14 | 105.9 |
| N7-C6-O14 | 114.7 |
| C6-N7-C8 | 112.8 |
| N7-C8-C9 | 109.7 |
| C8-C9-C10 | 121.1 |
| C8-C9-C13 | 108.7 |
| C10-C9-C13 | 101.4 |

**c1ccc(NC[C@H]2CCCS2)nc1**

| bond | length (Å) |
| --- | --- |
| C1:C2 | 1.397 |
| C2:C3 | 1.376 |
| C3:C4 | 1.409 |
| C4-N5 | 1.378 |
| N5-C6 | 1.446 |
| C6-C7 | 1.527 |
| C7-C8 | 1.527 |
| C8-C9 | 1.525 |
| C9-C10 | 1.522 |
| C10-S11 | 1.824 |
| C4:N12 | 1.333 |
| N12:C13 | 1.341 |
| C13:C1 | 1.381 |
| S11-C7 | 1.833 |

| angle | value (degrees) |
| --- | --- |
| C2-C1-C13 | 117.6 |
| C1-C2-C3 | 119.3 |
| C2-C3-C4 | 118.6 |
| C3-C4-N5 | 119.7 |
| C3-C4-N12 | 122.6 |
| N5-C4-N12 | 117.7 |
| C4-N5-C6 | 120.4 |
| N5-C6-C7 | 113.7 |
| C6-C7-C8 | 112.4 |
| C6-C7-S11 | 111.0 |
| C8-C7-S11 | 105.5 |
| C7-C8-C9 | 107.2 |
| C8-C9-C10 | 106.0 |
| C9-C10-S11 | 106.0 |

**CC(=O)NCOC(=N)Cc1ccco1**

| bond | length (Å) |
| --- | --- |
| C1-C2 | 1.508 |
| C2=O3 | 1.215 |
| C2-N4 | 1.369 |
| N4-C5 | 1.420 |
| C5-O6 | 1.438 |
| O6-C7 | 1.343 |
| C7=N8 | 1.269 |
| C7-C9 | 1.512 |
| C9-C10 | 1.481 |
| C10:C11 | 1.357 |
| C11:C12 | 1.433 |
| C12:C13 | 1.354 |
| C13:O14 | 1.360 |
| O14:C10 | 1.364 |

| angle | value (degrees) |
| --- | --- |
| C1-C2-O3 | 122.4 |
| C1-C2-N4 | 114.9 |
| O3-C2-N4 | 122.7 |
| C2-N4-C5 | 121.6 |
| N4-C5-O6 | 113.0 |
| C5-O6-C7 | 115.2 |
| O6-C7-N8 | 121.9 |
| O6-C7-C9 | 109.8 |
| N8-C7-C9 | 128.3 |
| C7-C9-C10 | 113.7 |
| C9-C10-C11 | 133.5 |
| C9-C10-O14 | 116.4 |
| C11-C10-O14 | 110.0 |
| C10-C11-C12 | 106.5 |